## Electron affinities of radicals, computed (gas phase, 298.15 K, machine-learned potential, ±0.6 kcal/mol)

radical	anion	electron affinity (kcal/mol)
COC[C](Cl)C(=O)NCC(C)(C)C	COC[C-](Cl)C(=O)NCC(C)(C)C	46.5
COCC(Cl)C(=O)[N]CC(C)(C)C	COCC(Cl)C(=O)[N-]CC(C)(C)C	72.8
[C]#CN1CCC(N)CC1=O	[C-]#CN1CCC(N)CC1=O	62.7
C#CN1CCC([NH])CC1=O	C#CN1CCC([NH-])CC1=O	35.4
C#CN1CCC(N)[CH]C1=O	C#CN1CCC(N)[CH-]C1=O	46.4
O=C[C](C=Cc1ccco1)B(O)O	O=C[C-](C=Cc1ccco1)B(O)O	56.6
[O]B(O)C(C=O)C=Cc1ccco1	O=CC(C=Cc1ccco1)B([O-])O	80.4